**Conformers of C=CO[C@H](/C=C/C#N)CO, computed (isolated molecules, atoms numbered as in the SMILES, hydrogens last, ±0.1 kcal/mol)**

conformer	shape	energy above the lowest (kcal/mol)
1	C1-C2-O3-C4 168°; C2-O3-C4-C5 -79°; O3-C4-C5-C6 -7°; O3-C4-C9-O10 -63°; C4-C9-O10-H19 58°	0.00
2	C1-C2-O3-C4 2°; C2-O3-C4-C5 -76°; O3-C4-C5-C6 144°; O3-C4-C9-O10 -60°; C4-C9-O10-H19 56°	0.02
3	C1-C2-O3-C4 6°; C2-O3-C4-C5 -82°; O3-C4-C5-C6 -5°; O3-C4-C9-O10 60°; C4-C9-O10-H19 -59°	0.23
4	C1-C2-O3-C4 7°; C2-O3-C4-C5 -84°; O3-C4-C5-C6 -2°; O3-C4-C9-O10 -177°; C4-C9-O10-H19 -178°	0.93